Tautomers, computed (isolated molecules, 298.15 K, machine-learned potential, ±1.7 kJ/mol)

| tautomer A | tautomer B | ΔH (A to B) (kJ/mol) | ΔG (A to B) (kJ/mol) | B at equilibrium (%) |
| --- | --- | --- | --- | --- |
| COC(=O)CC=COO | COC(O)=CC=COO | 93 | 86 | <1 |